# Conformers, computed (isolated molecules, atoms numbered as in the SMILES, hydrogens last, from a machine-learned potential, ±0.1 kcal/mol)

## O=S(=O)(N[C@H]1CCC[C@@H]2CNCC[C@@H]21)c1cccnc1

{"conformer": "1", "shape": "O1-S2-N4-C5 179°; S2-N4-C5-C6 100°; O1-S2-C15-C16 -29°", "delta_e_kcal_per_mol": 0.00}
{"conformer": "2", "shape": "O1-S2-N4-C5 -162°; S2-N4-C5-C6 90°; O1-S2-C15-C16 140°", "delta_e_kcal_per_mol": 0.17}
{"conformer": "3", "shape": "O1-S2-N4-C5 -30°; S2-N4-C5-C6 90°; O1-S2-C15-C16 -167°", "delta_e_kcal_per_mol": 0.18}
{"conformer": "4", "shape": "O1-S2-N4-C5 29°; S2-N4-C5-C6 157°; O1-S2-C15-C16 -11°", "delta_e_kcal_per_mol": 0.43}
{"conformer": "5", "shape": "O1-S2-N4-C5 -29°; S2-N4-C5-C6 90°; O1-S2-C15-C16 -169°", "delta_e_kcal_per_mol": 0.94}

## CC(=O)CN1C=CNC=C1

{"conformer": "1", "shape": "C1-C2-C4-N5 -41°; C2-C4-N5-C6 -57°", "delta_e_kcal_per_mol": 0.00}
{"conformer": "2", "shape": "C1-C2-C4-N5 -179°; C2-C4-N5-C6 -68°", "delta_e_kcal_per_mol": 0.93}
{"conformer": "3", "shape": "C1-C2-C4-N5 175°; C2-C4-N5-C6 69°", "delta_e_kcal_per_mol": 0.96}

## CC(C)(C)OB(O)c1cc(C(=O)O)nnn1

{"conformer": "1", "shape": "C1-C2-O5-B6 62°; C2-O5-B6-O7 1°; O5-B6-O7-H26 -180°; O5-B6-C8-C9 1°; C9-C10-C11-O12 0°; hydrogen bond O7-H···N16 2.26 Å; hydrogen bond O13-H···N14 2.01 Å", "delta_e_kcal_per_mol": 0.00}
{"conformer": "2", "shape": "C1-C2-O5-B6 179°; C2-O5-B6-O7 2°; O5-B6-O7-H26 -177°; O5-B6-C8-C9 -149°; C9-C10-C11-O12 -1°; hydrogen bond O13-H···N14 2.02 Å", "delta_e_kcal_per_mol": 7.41}

## O=C(O)c1ccc2ccc(Br)cc2n1

{"conformer": "1", "shape": "O1-C2-O3-H15 180°; O1-C2-C4-C5 0°; hydrogen bond O3-H···N14 1.99 Å", "delta_e_kcal_per_mol": 0.00}
{"conformer": "2", "shape": "O1-C2-O3-H15 0°; O1-C2-C4-C5 -1°", "delta_e_kcal_per_mol": 3.53}
{"conformer": "3", "shape": "O1-C2-O3-H15 0°; O1-C2-C4-C5 180°", "delta_e_kcal_per_mol": 5.10}

## COC(=O)/C(CCC(C)=O)=N\O

{"conformer": "1", "shape": "C1-O2-C3-O4 -2°; O2-C3-C5-C6 -97°; C3-C5-C6-C7 -51°; C5-C6-C7-C8 76°; C6-C7-C8-C9 -161°", "delta_e_kcal_per_mol": 0.00}
{"conformer": "2", "shape": "C1-O2-C3-O4 -3°; O2-C3-C5-C6 110°; C3-C5-C6-C7 177°; C5-C6-C7-C8 70°; C6-C7-C8-C9 -155°", "delta_e_kcal_per_mol": 1.30}
{"conformer": "3", "shape": "C1-O2-C3-O4 3°; O2-C3-C5-C6 -107°; C3-C5-C6-C7 -71°; C5-C6-C7-C8 175°; C6-C7-C8-C9 171°", "delta_e_kcal_per_mol": 1.62}
{"conformer": "4", "shape": "C1-O2-C3-O4 -2°; O2-C3-C5-C6 101°; C3-C5-C6-C7 175°; C5-C6-C7-C8 179°; C6-C7-C8-C9 -180°", "delta_e_kcal_per_mol": 1.80}

## O=C1N[C@H](Oc2ccccc2)[C@H]1C(F)F

{"conformer": "1", "shape": "N3-C4-O5-C6 76°; C4-O5-C6-C7 -180°; C4-C12-C13-F14 44°", "delta_e_kcal_per_mol": 0.00}
{"conformer": "2", "shape": "N3-C4-O5-C6 172°; C4-O5-C6-C7 -169°; C4-C12-C13-F14 39°", "delta_e_kcal_per_mol": 0.23}
{"conformer": "3", "shape": "N3-C4-O5-C6 78°; C4-O5-C6-C7 74°; C4-C12-C13-F14 -73°", "delta_e_kcal_per_mol": 1.33}
{"conformer": "4", "shape": "N3-C4-O5-C6 -65°; C4-O5-C6-C7 78°; C4-C12-C13-F14 44°", "delta_e_kcal_per_mol": 1.76}